## Computed bonds broken and formed (gas phase, 298.15 K, bond dissociation enthalpies in kJ/mol, from a machine-learned potential, ±2 kJ/mol)

NNc1cccnc1 + hydrogen chloride, Cl → 3-chloropyridine, Clc1cccnc1 + hydrazine, NN; broken C-N in NNc1cccnc1 350.9, Cl-H in hydrogen chloride, Cl 431.1; formed C-Cl in 3-chloropyridine, Clc1cccnc1 403.5, N-H in hydrazine, NN 343.8; ΔH 782.0 - 747.3 = 34.7 kJ/mol

formyloxirane, O=CC1CO1 + bromine, BrBr → O=CBr + bromooxirane, BrC1CO1; broken C-C in formyloxirane, O=CC1CO1 369.7, Br-Br in bromine, BrBr 192.5; formed C-Br in O=CBr 283.1, C-Br in bromooxirane, BrC1CO1 310.6; ΔH 562.2 - 593.7 = -31.5 kJ/mol

CSC1COC([N+](=O)[O-])C1 + hydrogen chloride, Cl → CSC1CC([N+](=O)[O-])OC1Cl + hydrogen, [H][H]; broken C-H in CSC1COC([N+](=O)[O-])C1 403.1, Cl-H in hydrogen chloride, Cl 431.1; formed C-Cl in CSC1CC([N+](=O)[O-])OC1Cl 341.1, H-H in hydrogen, [H][H] 435.4; ΔH 834.2 - 776.5 = 57.7 kJ/mol

NCCc1nnsn1 + water, O → OCc1nnsn1 + methylamine, CN; broken C-C in NCCc1nnsn1 307.6, O-H in water, O 496.4; formed C-O in OCc1nnsn1 346.8, C-H in methylamine, CN 387.8; ΔH 804.0 - 734.6 = 69.4 kJ/mol